Enthalpies of homolysis, calculated (gas phase, 298.15 K, ±0.6 kcal/mol)

O=C(COC(F)(F)F)C1CCCS1:

| bond | radicals formed | enthalpy of homolysis (kcal/mol) |
| --- | --- | --- |
| C-C | O=[C]COC(F)(F)F + [CH]1CCCS1 | 77.0 |
| C-H | O=C(COC(F)(F)F)[C]1CCCS1 + [H] | 81.1 |
| C-C | O=[C]C1CCCS1 + [CH2]OC(F)(F)F | 82.4 |
| C-O | [CH2]C(=O)C1CCCS1 + [O]C(F)(F)F | 89.2 |
| C-H | O=C([CH]OC(F)(F)F)C1CCCS1 + [H] | 90.8 |
| C-H | O=C(COC(F)(F)F)C1CC[CH]S1 + [H] | 93.2 |
| C-H | O=C(COC(F)(F)F)C1C[CH]CS1 + [H] | 97.3 |
| C-H | O=C(COC(F)(F)F)C1[CH]CCS1 + [H] | 98.1 |
| C-O | [O]CC(=O)C1CCCS1 + F[C](F)F | 100.5 |
| C-F | O=C(CO[C](F)F)C1CCCS1 + [F] | 128.1 |

CC(=O)Oc1cccc(C=CCC(N)=O)c1:

| bond | radicals formed | enthalpy of homolysis (kcal/mol) |
| --- | --- | --- |
| C-C | [CH2]C=Cc1cccc(OC(C)=O)c1 + N[C]=O | 70.5 |
| C-O | C[C]=O + NC(=O)CC=Cc1cccc([O])c1 | 78.4 |
| C-H | CC(=O)Oc1cccc(C=C[CH]C(N)=O)c1 + [H] | 81.5 |
| C-C | [CH3] + NC(=O)CC=Cc1cccc(O[C]=O)c1 | 96.2 |
| C-H | [CH2]C(=O)Oc1cccc(C=CCC(N)=O)c1 + [H] | 98.4 |
| C-C | [CH]=Cc1cccc(OC(C)=O)c1 + [CH2]C(N)=O | 100.1 |
| C-N | CC(=O)Oc1cccc(C=CC[C]=O)c1 + [NH2] | 101.2 |
| C-O | CC([O])=O + NC(=O)CC=Cc1c[c]ccc1 | 101.9 |
| C-H | CC(=O)Oc1cccc([C]=CCC(N)=O)c1 + [H] | 104.6 |
| C-H | CC(=O)Oc1cccc(C=[C]CC(N)=O)c1 + [H] | 109.9 |
| C-H | CC(=O)Oc1[c]c(C=CCC(N)=O)ccc1 + [H] | 111.9 |
| C-H | CC(=O)Oc1c[c]cc(C=CCC(N)=O)c1 + [H] | 113.0 |
| C-H | CC(=O)Oc1cc[c]c(C=CCC(N)=O)c1 + [H] | 113.7 |
| N-H | CC(=O)Oc1cccc(C=CCC([NH])=O)c1 + [H] | 115.0 |
| C-H | CC(=O)Oc1[c]ccc(C=CCC(N)=O)c1 + [H] | 115.0 |
| C-C | CC(=O)Oc1c[c]ccc1 + [CH]=CCC(N)=O | 119.6 |